Distorted molecules, computed positions (Å) and forces (eV/Å, ±0.009). Atoms in the order of the SMILES, hydrogens last

CO[P@](=O)(O)OCO:

Energy above the relaxed shape: 1.427 eV

15
positions, forces
C 0.660 -1.098 -2.151 -0.149 0.046 0.072
O -0.309 -0.483 -1.288 -0.229 -0.083 -0.313
P -0.037 -0.486 0.254 -16.659 -5.707 -5.267
O 1.131 -0.087 0.623 17.694 6.014 5.546
O -0.395 -1.968 0.656 -0.248 -0.296 0.032
O -1.219 0.372 0.824 -0.405 0.200 0.032
C -0.922 1.769 1.081 -0.146 -0.291 -0.174
O -0.091 1.926 2.164 0.215 -0.045 0.037
H 1.652 -0.705 -1.939 0.033 -0.004 -0.017
H 0.645 -2.177 -2.014 0.014 -0.004 -0.005
H 0.365 -0.849 -3.164 0.034 -0.013 0.005
H -0.016 -2.210 1.506 -0.054 0.014 -0.061
H -0.502 2.191 0.166 0.001 0.027 0.010
H -1.878 2.221 1.315 0.003 0.027 0.005
H 0.758 1.531 1.919 -0.103 0.113 0.099

CC[C@](N)(C#N)c1ccc(N)cc1:

Energy above the relaxed shape: 0.457 eV

26
positions, forces
C -0.995 -1.910 1.712 -1.932 -0.379 1.752
C 0.393 -1.475 1.807 3.638 -0.907 -0.169
C 0.693 -0.023 1.479 0.737 0.964 -0.599
N 2.179 0.230 1.581 -1.297 -1.973 1.134
C -0.041 0.845 2.424 0.433 -0.595 -0.269
N -0.587 1.455 3.233 -0.400 0.525 0.519
C 0.261 0.316 0.059 -0.903 0.513 -0.521
C 1.000 -0.179 -1.035 -1.392 0.768 0.523
C 0.584 0.043 -2.335 0.073 0.305 0.543
C -0.556 0.823 -2.581 -0.141 -0.449 -1.508
N -1.002 0.972 -3.925 1.200 -0.440 0.169
C -1.308 1.316 -1.540 1.244 -0.600 1.954
C -0.910 1.064 -0.195 1.924 -1.221 -2.889
H -1.129 -2.972 2.023 0.165 0.763 -0.397
H -1.420 -1.740 0.749 -0.183 -0.099 -0.793
H -1.604 -1.301 2.419 0.190 -0.449 -0.358
H 1.067 -2.049 1.104 -0.764 0.479 0.477
H 0.878 -1.680 2.789 -0.673 0.085 -0.306
H 2.345 1.178 1.362 0.282 1.146 -0.070
H 2.459 0.036 2.561 -0.112 0.402 -0.938
H 1.862 -0.721 -0.795 1.169 -0.734 -0.034
H 1.176 -0.348 -3.143 -0.011 -0.056 -0.275
H -1.574 1.775 -4.081 -0.202 0.360 -0.034
H -0.236 0.926 -4.609 -0.696 0.092 0.587
H -2.152 1.915 -1.714 -1.037 0.597 -0.288
H -1.475 1.429 0.575 -1.315 0.901 1.793